**Isomers (calculated, gas phase, 298.15 K, from a machine-learned potential, ±0.2 kcal/mol)**

C6H9NO3S

| isomer | relative enthalpy (kcal/mol) |
| --- | --- |
| C[S@](=O)/C=N\C(=O)C[C@@H]1CO1 | 0.0 |
| C[S@](=O)/C=N\C(=O)C[C@H]1CO1 | 0.9 |
| C[S@](=O)/C=N/C(=O)C[C@H]1CO1 | 2.1 |
| C[S@](=O)/C=N/C(=O)C[C@@H]1CO1 | 2.3 |

C8H12F3N3O

| isomer | relative enthalpy (kcal/mol) |
| --- | --- |
| CN(C)[C@]1(C#N)NCC[C@H]1OC(F)(F)F | 0.0 |
| CN(C)[C@]1(C#N)NCC[C@@H]1OC(F)(F)F | 1.1 |